Bond strengths of COCC1OC1C#N, calculated (gas phase, 298.15 K, ±0.5 kcal/mol)

bond  radicals formed        bond dissociation enthalpy (kcal/mol)
C-O   C[O] + [CH2]C1OC1C#N   82.3
C-O   [CH3] + N#CC1OC1C[O]   84.3
C-H   CO[CH]C1OC1C#N + [H]   92.2
C-C   [CH2]OC + N#CC1[CH]O1  93.2
C-H   [CH2]OCC1OC1C#N + [H]  97.0
C-H   COCC1O[C]1C#N + [H]    100.0
C-H   COC[C]1OC1C#N + [H]    103.8
C-C   COCC1[CH]O1 + [C]#N    120.8